Vibrations (computed, isolated molecules, harmonic):

C#C[C@]1([C@H](O)/C=N\O)CCN[C@@H](C(F)(F)F)N1, C9H12F3N3O2

Harmonic vibrations (cm^-1): 47, 60, 66, 91, 96, 117, 156, 172, 186, 226, 254, 280, 298, 319, 345, 379, 390, 416, 431, 434, 458, 507, 530, 568, 571, 589, 628, 652, 670, 683, 694, 732, 791, 843, 851, 874, 885, 907, 921, 989, 998, 1006, 1054, 1094, 1120, 1144, 1164, 1172, 1202, 1208, 1228, 1261, 1293, 1301, 1312, 1316, 1346, 1360, 1372, 1379, 1396, 1427, 1436, 1475, 1487, 1500, 1526, 1704, 2158, 2999, 3033, 3042, 3054, 3100, 3113, 3191, 3457, 3500, 3523, 3810, 3848
Zero-point energy: 6.027 eV
Entropy at 298.15 K (vibrations below 60 cm^-1 counted as 60): 534.4 J/(mol K)
Rotational constants (GHz): 0.858, 0.266, 0.247

C#C[C@]1([C@@H](O)/C=N/O)CCN[C@H](C(F)(F)F)N1, C9H12F3N3O2

Harmonic vibrations (cm^-1): 43, 58, 60, 90, 118, 127, 142, 172, 194, 227, 234, 262, 297, 319, 341, 349, 367, 386, 413, 432, 451, 483, 508, 526, 543, 560, 587, 642, 659, 667, 712, 747, 770, 784, 848, 881, 919, 937, 973, 985, 991, 1029, 1051, 1071, 1130, 1152, 1172, 1174, 1193, 1214, 1230, 1266, 1274, 1297, 1305, 1317, 1358, 1368, 1383, 1398, 1422, 1435, 1453, 1480, 1496, 1502, 1530, 1704, 2171, 2984, 3048, 3066, 3073, 3097, 3131, 3163, 3459, 3493, 3526, 3736, 3838
Zero-point energy: 6.013 eV
Entropy at 298.15 K (vibrations below 60 cm^-1 counted as 60): 537.7 J/(mol K)
Rotational constants (GHz): 0.876, 0.265, 0.246

C#C[C@]1([C@H](O)n2ncnn2)CCC[C@@H](S(N)(=O)=O)CC1, C11H17N5O3S

Harmonic vibrations (cm^-1): 34, 46, 51, 66, 83, 95, 116, 140, 165, 191, 207, 213, 228, 247, 272, 277, 312, 334, 350, 365, 383, 412, 430, 443, 468, 507, 509, 545, 554, 590, 643, 648, 653, 674, 708, 712, 723, 763, 797, 827, 872, 896, 898, 906, 913, 944, 990, 1017, 1031, 1045, 1053, 1060, 1091, 1095, 1122, 1145, 1157, 1166, 1178, 1182, 1201, 1211, 1243, 1248, 1265, 1289, 1309, 1310, 1315, 1352, 1356, 1370, 1377, 1385, 1397, 1402, 1406, 1408, 1415, 1446, 1484, 1493, 1494, 1497, 1507, 1514, 1594, 2164, 3029, 3035, 3044, 3056, 3057, 3068, 3086, 3086, 3100, 3107, 3111, 3122, 3294, 3457, 3535, 3646, 3757
Zero-point energy: 8.095 eV
Entropy at 298.15 K (vibrations below 60 cm^-1 counted as 60): 590.0 J/(mol K)
Rotational constants (GHz): 0.742, 0.162, 0.156

C#C[C@]1([C@@H](O)n2ncnn2)CCC[C@@H](S(N)(=O)=O)CC1, C11H17N5O3S

Harmonic vibrations (cm^-1): 26, 37, 47, 72, 80, 100, 114, 133, 162, 198, 210, 222, 229, 233, 254, 279, 312, 330, 353, 368, 384, 420, 439, 446, 469, 482, 510, 542, 551, 581, 647, 651, 666, 677, 696, 707, 724, 763, 787, 830, 864, 895, 896, 902, 914, 947, 995, 1022, 1026, 1046, 1052, 1074, 1087, 1092, 1118, 1140, 1155, 1163, 1179, 1183, 1199, 1216, 1245, 1248, 1268, 1292, 1308, 1314, 1317, 1352, 1356, 1373, 1376, 1383, 1396, 1405, 1405, 1412, 1417, 1444, 1483, 1487, 1491, 1495, 1507, 1511, 1594, 2165, 3022, 3034, 3042, 3048, 3056, 3062, 3086, 3102, 3103, 3107, 3112, 3124, 3296, 3456, 3531, 3641, 3755
Zero-point energy: 8.091 eV
Entropy at 298.15 K (vibrations below 60 cm^-1 counted as 60): 590.2 J/(mol K)
Rotational constants (GHz): 0.564, 0.192, 0.167

C#C[C@]1([C@H](c2cc(Cl)cc(C#N)c2)C(F)F)OCCC[C@H]1C=O, C17H14ClF2NO2

Harmonic vibrations (cm^-1): 12, 35, 41, 52, 66, 90, 100, 113, 126, 128, 135, 158, 182, 206, 229, 246, 252, 263, 310, 334, 346, 353, 396, 398, 418, 435, 441, 463, 490, 517, 549, 567, 574, 582, 598, 630, 658, 684, 696, 749, 785, 807, 852, 879, 881, 902, 905, 914, 921, 932, 948, 985, 1014, 1026, 1034, 1047, 1072, 1099, 1125, 1136, 1140, 1155, 1173, 1189, 1204, 1229, 1238, 1257, 1287, 1298, 1317, 1324, 1335, 1345, 1352, 1370, 1396, 1406, 1414, 1420, 1425, 1468, 1476, 1492, 1498, 1515, 1621, 1647, 1772, 2165, 2285, 2944, 3035, 3048, 3051, 3062, 3089, 3094, 3105, 3125, 3136, 3200, 3221, 3240, 3452
Zero-point energy: 7.495 eV
Entropy at 298.15 K (vibrations below 60 cm^-1 counted as 60): 636.3 J/(mol K)
Rotational constants (GHz): 0.317, 0.184, 0.162

C#C[C@]1([C@H](c2cc(Cl)cc(C#N)c2)C(F)F)OCCC[C@@H]1C=O, C17H14ClF2NO2

Harmonic vibrations (cm^-1): 16, 35, 52, 56, 74, 84, 104, 116, 124, 129, 136, 160, 176, 206, 222, 224, 255, 272, 292, 335, 351, 370, 398, 410, 420, 429, 462, 473, 490, 516, 556, 568, 575, 591, 626, 659, 681, 688, 693, 708, 779, 793, 833, 878, 886, 889, 902, 906, 911, 916, 934, 970, 1014, 1015, 1038, 1053, 1068, 1090, 1112, 1125, 1140, 1156, 1172, 1177, 1194, 1233, 1239, 1263, 1287, 1305, 1311, 1330, 1334, 1349, 1353, 1372, 1394, 1405, 1413, 1420, 1428, 1466, 1477, 1490, 1498, 1526, 1620, 1645, 1773, 2176, 2284, 2994, 3011, 3024, 3052, 3060, 3102, 3110, 3116, 3122, 3124, 3194, 3221, 3238, 3454
Zero-point energy: 7.495 eV
Entropy at 298.15 K (vibrations below 60 cm^-1 counted as 60): 635.8 J/(mol K)
Rotational constants (GHz): 0.299, 0.178, 0.167